Heats of reaction (calculated, isolated molecules, 298.15 K, ±0.5 kcal/mol)

| reaction | heat of reaction (kcal/mol) | Gibbs energy of reaction (kcal/mol) | log10 K |
| --- | --- | --- | --- |
| C[N+]([O-])=CS + chlorine (ClCl) = [O-][N+](=CS)CCl + hydrogen chloride (Cl) | -24.2 | -23.8 | 17.5 |